# Calculated heats of reaction (isolated molecules, 298.15 K, machine-learned potential, ±0.03 eV)

| reaction | reaction enthalpy (eV) |
| --- | --- |
| C#CC(C)CC(C)(C)C + C (methane) = C#CC(C)CC + CC(C)C (isobutane) | 0.120 |
| C#CC(C)CC(C)(C)C + ClCl (chlorine) = C#CC(C)(Cl)CC(C)(C)C + Cl (hydrogen chloride) | -1.142 |